# Conformers, calculated (gas phase, atoms numbered as in the SMILES, hydrogens last, machine-learned potential, ±0.1 kcal/mol)

## CC(=O)N[C@@]1(Cl)NCC[C@@H](C)[C@H]1[N+](=O)[O-]

| conformer | shape | relative energy (kcal/mol) |
| --- | --- | --- |
| 1 | C1-C2-N4-C5 174°; C2-N4-C5-Cl6 -79°; C10-C12-N13-O14 40°; N4 on C5 equatorial; Cl6 on C5 axial; C11 on C10 equatorial; N13 on C12 axial; hydrogen bond N7-H···O3 1.97 Å | 0.00 |
| 2 | C1-C2-N4-C5 -168°; C2-N4-C5-Cl6 63°; C10-C12-N13-O14 -102°; N4 on C5 equatorial; Cl6 on C5 axial; C11 on C10 equatorial; N13 on C12 axial; hydrogen bond N7-H···O15 2.24 Å | 3.18 |
| 3 | C1-C2-N4-C5 178°; C2-N4-C5-Cl6 62°; C10-C12-N13-O14 72°; N4 on C5 equatorial; Cl6 on C5 axial; C11 on C10 equatorial; N13 on C12 axial | 3.70 |
| 4 | C1-C2-N4-C5 167°; C2-N4-C5-Cl6 -72°; C10-C12-N13-O14 -84°; N4 on C5 axial; Cl6 on C5 equatorial; C11 on C10 axial; N13 on C12 equatorial; hydrogen bond N4-H···O15 1.99 Å; hydrogen bond N7-H···O3 2.12 Å | 4.05 |
| 5 | C1-C2-N4-C5 11°; C2-N4-C5-Cl6 54°; C10-C12-N13-O14 61°; N4 on C5 equatorial; Cl6 on C5 axial; C11 on C10 equatorial; N13 on C12 axial | 6.10 |

## CC(=O)N[C@@]1(Cl)NCC[C@H](C)[C@@H]1[N+](=O)[O-]

| conformer | shape | relative energy (kcal/mol) |
| --- | --- | --- |
| 1 | C1-C2-N4-C5 166°; C2-N4-C5-Cl6 -77°; C10-C12-N13-O14 27°; N4 on C5 equatorial; Cl6 on C5 axial; C11 on C10 axial; N13 on C12 equatorial; hydrogen bond N4-H···O15 1.94 Å; hydrogen bond N7-H···O3 1.92 Å | 0.00 |
| 2 | C1-C2-N4-C5 -168°; C2-N4-C5-Cl6 167°; C10-C12-N13-O14 -147°; N4 on C5 equatorial; Cl6 on C5 axial; C11 on C10 axial; N13 on C12 equatorial | 3.08 |
| 3 | C1-C2-N4-C5 -175°; C2-N4-C5-Cl6 -173°; C10-C12-N13-O14 42°; N4 on C5 equatorial; Cl6 on C5 axial; C11 on C10 axial; N13 on C12 equatorial; hydrogen bond N7-H···O3 2.06 Å | 4.36 |
| 4 | C1-C2-N4-C5 -171°; C2-N4-C5-Cl6 168°; C10-C12-N13-O14 153° | 6.38 |
| 5 | C1-C2-N4-C5 -174°; C2-N4-C5-Cl6 60°; C10-C12-N13-O14 119° | 7.38 |

## CC(=O)N[C@@]1(Cl)NCC[C@H](C)[C@H]1[N+](=O)[O-]

| conformer | shape | relative energy (kcal/mol) |
| --- | --- | --- |
| 1 | C1-C2-N4-C5 168°; C2-N4-C5-Cl6 -71°; C10-C12-N13-O14 -113°; N4 on C5 axial; Cl6 on C5 equatorial; C11 on C10 equatorial; N13 on C12 equatorial; hydrogen bond N4-H···O15 2.00 Å; hydrogen bond N7-H···O3 2.15 Å | 0.00 |
| 2 | C1-C2-N4-C5 177°; C2-N4-C5-Cl6 -75°; C10-C12-N13-O14 66°; hydrogen bond N4-H···O14 1.93 Å; hydrogen bond N7-H···O3 2.07 Å | 5.72 |
| 3 | C1-C2-N4-C5 173°; C2-N4-C5-Cl6 66°; C10-C12-N13-O14 90°; N4 on C5 equatorial; Cl6 on C5 axial; C11 on C10 axial; N13 on C12 axial | 5.91 |